Heats of reaction (computed, gas phase, 298.15 K, ±0.02 to 0.05 eV)

{"reaction": "COC1C=CC(OC)C=C1 + ClCl = COC1C=CC(OCCl)C=C1 + Cl", "type": "chlorination of a saturated carbon", "reaction_enthalpy_ev": -1.363}
{"reaction": "O=C(C=CC(O)CCO)OC(F)(F)F + Br = O=C(CC(Br)C(O)CCO)OC(F)(F)F", "type": "addition of hydrogen bromide to the C=C bond", "reaction_enthalpy_ev": -0.725}
{"reaction": "Nc1sccc1C#CC1(C(=O)Nc2nnsc2Cl)CCCCS1 + ClCl = Nc1sccc1C#CC1(C(=O)Nc2nnsc2Cl)CCCC(Cl)S1 + Cl", "type": "chlorination of a saturated carbon", "reaction_enthalpy_ev": -1.139}
{"reaction": "CC(=O)Oc1cccc(C(=O)CO)c1 + ClCl = O=C(CCl)Oc1cccc(C(=O)CO)c1 + Cl", "type": "chlorination of a saturated carbon", "reaction_enthalpy_ev": -0.962}
{"reaction": "CC(=O)c1ccnc(C(C)C)c1 + C#N = CC(C)c1cc(C(C)(O)C#N)ccn1", "type": "addition of hydrogen cyanide to the carbonyl group", "reaction_enthalpy_ev": -0.379}
{"reaction": "NCC1CCOc2cccc(C(O)(F)F)c21 + C = CC1CCOc2cccc(C(O)(F)F)c21 + CN", "type": "exchange of groups with methane", "reaction_enthalpy_ev": 0.380}
{"reaction": "CC(=O)NC1CN(F)CCO1 + C = CC + O=CNC1CN(F)CCO1", "type": "exchange of groups with methane", "reaction_enthalpy_ev": 0.399}
{"reaction": "COC1CC2CCSC21 + [H][H] = COCCC1CCSC1", "type": "opening of the four-membered ring with hydrogen", "reaction_enthalpy_ev": -1.220}
{"reaction": "CC(=O)NC1CCN(Cc2ccccc2)C(=O)C1 + ClCl = CC(=O)NC1CCN(Cc2cccc(Cl)c2)C(=O)C1 + Cl", "type": "chlorination of the aromatic ring", "reaction_enthalpy_ev": -1.235}
{"reaction": "CC(C)(C)c1cncc(Cc2ccccc2)c1 + O[N+](=O)[O-] = CC(C)(C)c1cncc(Cc2cccc([N+](=O)[O-])c2)c1 + O", "type": "nitration of the aromatic ring with nitric acid", "reaction_enthalpy_ev": -1.328}
{"reaction": "COc1ccc(CC(=O)OOC(C)=O)cc1 + [H][H] = CC(=O)O + COc1ccc(CC(=O)O)cc1", "type": "reduction of the peroxide with hydrogen", "reaction_enthalpy_ev": -3.444}
{"reaction": "CSc1ccc2cc(S(C)(=O)=O)oc2c1 + ClCl = CSc1ccc2c(Cl)c(S(C)(=O)=O)oc2c1 + Cl", "type": "chlorination of the aromatic ring", "reaction_enthalpy_ev": -1.034}